Distorted molecules: computed positions (Å) and forces (eV/Å, ±0.009); atoms in the order of the SMILES, hydrogens last

CC(=O)OCC(=O)NCc1cccs1

Energy above the relaxed shape: 4.991 eV

atom  x (Å)   y (Å)   z (Å)   Fx (eV/Å)  Fy (eV/Å)  Fz (eV/Å)
C1    2.694   1.749   0.955   -3.649     6.890      -6.744
C2    2.454   0.854   -0.189  -1.277     0.035      2.624
O3    2.754   -0.304  0.014   -0.573     -0.293     -2.621
O4    1.784   1.551   -1.193  0.319      -3.969     -1.050
C5    1.394   0.548   -2.341  2.590      -6.067     10.899
C6    0.027   -0.030  -2.176  6.154      -5.004     7.088
O7    -0.891  0.319   -2.732  -5.796     1.890      -3.507
N8    0.029   -1.188  -1.136  -1.790     3.524      -4.868
C9    -1.275  -1.692  -0.853  0.441      -2.385     -0.101
C10   -1.873  -1.023  0.364   0.378      -1.323     -2.654
C11   -1.817  -1.617  1.545   -2.769     6.992      3.019
C12   -2.340  -0.467  2.525   1.445      -5.407     0.434
C13   -2.718  0.640   1.984   -1.536     3.585      -1.524
S14   -2.501  0.546   0.325   0.094      0.992      -2.318
H15   3.325   2.525   0.343   -0.709     -0.602     2.148
H16   1.725   2.299   1.320   1.517      -0.748     -1.328
H17   3.033   1.430   1.777   3.462      -3.107     5.458
H18   2.241   -0.204  -2.408  -1.292     0.724      0.324
H19   1.377   1.043   -3.072  -0.028     7.524      -10.445
H20   0.784   -1.314  -0.545  1.667      -0.061     1.265
H21   -1.805  -1.718  -1.840  -0.122     0.438      1.203
H22   -1.104  -2.803  -0.587  -0.607     1.528      -0.242
H23   -1.509  -2.511  1.866   1.149      -3.137     0.819
H24   -2.571  -0.626  3.522   0.091      -0.643     1.915
H25   -3.255  1.568   2.317   0.842      -1.377     0.207

COc1ccc(/C=C/S(C)(=O)=O)cc1

Energy above the relaxed shape: 5.787 eV

atom  x (Å)   y (Å)   z (Å)   Fx (eV/Å)  Fy (eV/Å)  Fz (eV/Å)
C1    3.359   -1.874  3.372   6.755      0.318      -6.257
O2    2.829   -2.339  2.078   -0.691     2.198      2.245
C3    1.848   -1.429  1.670   5.120      -19.044    -9.668
C4    1.453   -0.396  1.999   -4.660     17.744     7.858
C5    0.524   0.450   1.404   -5.233     -0.145     -3.477
C6    -0.150  -0.084  0.170   0.824      3.543      2.833
C7    -1.207  0.817   -0.491  5.228      0.456      7.722
C8    -1.777  0.515   -1.544  -4.367     -1.716     -6.758
S9    -3.092  1.583   -2.132  0.035      -4.722     -5.884
C10   -2.309  2.271   -3.639  -7.229     3.494      2.237
O11   -3.214  2.619   -1.240  -1.075     3.302      3.187
O12   -4.209  0.738   -2.639  2.015      1.707      1.605
C13   0.325   -1.314  -0.282  1.097      1.528      2.733
C14   1.270   -1.991  0.423   -0.984     4.439      2.626
H15   3.926   -0.808  3.111   -1.277     -2.683     1.111
H16   4.116   -2.669  3.602   -0.788     1.072      0.268
H17   2.647   -1.746  4.008   -4.235     0.653      4.091
H18   1.807   0.173   2.837   0.728      -0.418     0.916
H19   -0.044  1.353   1.945   1.977      -2.013     -1.216
H20   -1.352  1.730   0.142   -0.376     -0.777     -1.083
H21   -1.635  -0.388  -2.186  -0.040     0.811      0.805
H22   -3.114  3.009   -4.157  1.883      -1.616     1.484
H23   -1.495  2.742   -3.355  3.790      2.628      1.410
H24   -2.099  1.594   -4.282  1.181      -4.837     -4.094
H25   0.037   -1.685  -1.159  -1.428     -1.567     -3.335
H26   1.514   -2.874  0.078   1.753      -4.355     -1.359

CP(C)CC(=O)Cc1ccc(C#N)cc1

Energy above the relaxed shape: 2.278 eV

atom  x (Å)   y (Å)   z (Å)   Fx (eV/Å)  Fy (eV/Å)  Fz (eV/Å)
C1    -1.905  -2.574  -2.254  2.236      -2.095     0.582
P2    -0.787  -1.551  -1.240  1.626      0.543      -2.617
C3    -1.815  -0.118  -1.035  0.001      3.751      0.557
C4    -0.912  -2.361  0.302   0.079      -0.019     3.063
C5    -0.319  -1.417  1.432   -6.094     -1.101     2.735
O6    -1.099  -1.043  2.400   3.040      -1.201     -3.787
C7    1.064   -1.101  1.391   2.590      0.827      2.089
C8    1.308   0.315   0.924   -4.030     -1.351     6.936
C9    0.752   1.334   1.734   -0.191     1.379      1.098
C10   0.938   2.703   1.360   -3.037     -3.463     4.044
C11   1.492   2.925   0.196   2.911      2.962      -4.556
C12   1.617   4.357   -0.250  -0.405     -6.234     1.784
N13   1.691   5.397   -0.661  0.335      4.556      -1.636
C14   2.066   1.919   -0.608  -0.307     -0.164     0.525
C15   1.914   0.561   -0.160  3.374      4.462      -6.382
H16   -2.786  -2.635  -1.685  -1.549     -0.369     0.370
H17   -1.405  -3.628  -2.315  -1.057     1.811      -0.111
H18   -2.063  -2.165  -3.223  -0.087     0.218      -0.698
H19   -1.326  0.757   -0.377  -0.759     -2.037     -1.355
H20   -2.756  -0.323  -0.551  -0.495     -0.213     0.204
H21   -2.056  0.399   -2.018  0.453      -0.849     1.012
H22   -1.920  -2.639  0.612   -0.158     0.224      0.006
H23   -0.336  -3.297  0.300   0.157      0.301      -0.104
H24   1.635   -1.761  0.805   0.433      -0.930     -1.106
H25   1.465   -1.267  2.438   -0.448     0.549      -0.960
H26   0.162   1.129   2.697   1.112      -0.011     -1.733
H27   0.431   3.429   1.977   0.346      0.347      -0.143
H28   2.608   2.215   -1.527  -0.532     -0.481     0.682
H29   2.296   -0.130  -0.844  0.454      -1.416     -0.499